# Reaction thermochemistry (computed, isolated molecules, 298.15 K, from a machine-learned potential, ±0.03 eV)

| reaction | type | reaction enthalpy (eV) | ΔG (eV) |
| --- | --- | --- | --- |
| COc1ccc([N+](=O)[O-])c(Br)n1 + O -> COc1cccc(Br)n1 + O[N+](=O)[O-] | reverse of the nitration of the aromatic ring with nitric acid | 0.976 | 0.917 |
| COc1cc(Cl)cc(Br)n1 + Cl -> COc1cccc(Br)n1 + ClCl | reverse of the chlorination of the aromatic ring | 1.239 | 1.220 |
| N#CC(C#N)NC(=O)c1ccccc1[N+](=O)[O-] + O -> N#CC(C#N)NC(=O)c1ccccc1 + O[N+](=O)[O-] | reverse of the nitration of the aromatic ring with nitric acid | 1.030 | 0.954 |
| N#CC(C#N)NC(=O)c1ccccc1Cl + Cl -> N#CC(C#N)NC(=O)c1ccccc1 + ClCl | reverse of the chlorination of the aromatic ring | 1.157 | 1.117 |
| OCc1cc(Br)cc(CCl)n1 + Cl -> Cc1cc(Br)cc(CO)n1 + ClCl | reverse of the chlorination of a saturated carbon | 1.092 | 1.056 |
| CC(=O)OC(CN)C(=O)O + N -> CC(=O)OC(CN)C(N)=O + O | reverse of the hydrolysis of the C(=O)-N bond | -0.126 | -0.103 |
| CC(=O)OCCN + CC(N)=O -> CC(=O)OC(CN)C(N)=O + C | reverse of the exchange of groups with methane | -0.216 | -0.018 |
| COC(=O)c1nc(C(C)(C)C)nc(C2CC2)c1Cl + Cl -> COC(=O)c1cc(C2CC2)nc(C(C)(C)C)n1 + ClCl | reverse of the chlorination of the aromatic ring | 1.025 | 1.008 |
| CCCc1cc(C(=O)OC)nc(C(C)(C)C)n1 -> COC(=O)c1cc(C2CC2)nc(C(C)(C)C)n1 + [H][H] | reverse of the opening of the three-membered ring with hydrogen | 1.464 | 1.127 |
| Cc1ccc2cc(Cl)oc2c1Cl + Cl -> Cc1ccc2cc(Cl)oc2c1 + ClCl | reverse of the chlorination of the aromatic ring | 1.217 | 1.173 |
| Cc1cc([N+](=O)[O-])c2cc(Cl)oc2c1 + O -> Cc1ccc2cc(Cl)oc2c1 + O[N+](=O)[O-] | reverse of the nitration of the aromatic ring with nitric acid | 1.316 | 1.253 |